Calculated enthalpies of isomers (isolated molecules, 298.15 K):

C8H16O3Si (±0.2 kcal/mol):

isomer: enthalpy above the lowest of these (kcal/mol)
CO/C=C/C(=O)OC[Si](C)(C)C: 0.0
CO/C=C\C(=O)OC[Si](C)(C)C: 5.0

C6H7NO3 (±0.5 kcal/mol):

C#CCC(=O)OCC(N)=O: 18.0
CCOC(=O)c1cocn1: 0.0
CO/C(O)=C/C(=O)CC#N: 5.1
C#CCCO/C=C/[N+](=O)[O-]: 117.9

C16H11FO (±0.8 kcal/mol):

Fc1ccc(-c2ccc(-c3ccccc3)o2)cc1: 0.0
Fc1ccc(-c2cccc(-c3ccco3)c2)cc1: 2.7
Fc1ccc(-c2ccc(-c3ccco3)cc2)cc1: 2.6

C17H30 (±0.3 kcal/mol):

C1CCCC23CCCCCC[C@@H]2CC[C@H]3CC1: 0.0
C1CCC[C@@]23CCCCCC[C@H]2CC[C@H]3CC1: 1.1

C9H9BrO2 (±0.5 kcal/mol):

O/C(=C\Oc1ccccc1)CBr: 0.0
Br/C=C\OCOc1ccccc1: 11.2
O[C@@H](Br)/C=C\Oc1ccccc1: 2.1

C11H17O2P (±0.6 kcal/mol):

CCOC[P@@](C)c1ccc(O)cc1C: 9.4
CO[C@@](O)(CP(C)C)c1ccccc1: 0.0
CP(C)c1coc(OC2CCCC2)c1: 18.7
COc1ccc(COCP(C)C)cc1: 20.9
CP(C)[C@@H](CO)COc1ccccc1: 10.7

C16H21N3O (±0.3 kcal/mol):

NCc1cc(C#C[C@H]2CC[C@H](C=O)CC2)cc(NN)c1: 0.0
NCc1cc(C#C[C@H]2CC[C@@H](C=O)CC2)cc(NN)c1: 0.1

C7H16OSi (±0.19 kcal/mol):

CC/C=C/O[Si](C)(C)C: 0.6
CC/C=C\O[Si](C)(C)C: 0.0